Calculated conformers (isolated molecules, atoms numbered as in the SMILES, hydrogens last, ±0.004 eV):

**OB(O)/C=C/C=N\Br**

conformer: shape | relative energy (eV)
- 1: H9-O1-B2-O3 -178°; O1-B2-O3-H10 0°; O1-B2-C4-C5 10°; C4-C5-C6-N7 -179° | 0.000
- 2: H9-O1-B2-O3 -1°; O1-B2-O3-H10 0°; O1-B2-C4-C5 -2°; C4-C5-C6-N7 179° | 0.080
- 3: H9-O1-B2-O3 0°; O1-B2-O3-H10 0°; O1-B2-C4-C5 -3°; C4-C5-C6-N7 -46° | 0.287

**OB(O)/C=C\C=N/Br**

- 1: H9-O1-B2-O3 0°; O1-B2-O3-H10 -180°; O1-B2-C4-C5 4°; C4-C5-C6-N7 180° | 0.000
- 2: H9-O1-B2-O3 174°; O1-B2-O3-H10 0°; O1-B2-C4-C5 -43°; C4-C5-C6-N7 171° | 0.056
- 3: H9-O1-B2-O3 0°; O1-B2-O3-H10 -1°; O1-B2-C4-C5 0°; C4-C5-C6-N7 179° | 0.096

**C[Si@](CO)(C[C@@H](CCO)c1ccccc1)c1nnon1**

- 1: C1-Si2-C3-O4 150°; Si2-C3-O4-H26 65°; C1-Si2-C5-C6 -167°; Si2-C5-C6-C7 179°; C5-C6-C7-C8 -177° | 0.000
- 2: C1-Si2-C3-O4 57°; Si2-C3-O4-H26 64°; C1-Si2-C5-C6 79°; Si2-C5-C6-C7 178°; C5-C6-C7-C8 -175°; hydrogen bond O4-H···N17 2.19 Å | 0.024
- 3: C1-Si2-C3-O4 -66°; Si2-C3-O4-H26 -76°; C1-Si2-C5-C6 -44°; Si2-C5-C6-C7 178°; C5-C6-C7-C8 -174° | 0.030
- 4: C1-Si2-C3-O4 176°; Si2-C3-O4-H26 -64°; C1-Si2-C5-C6 81°; Si2-C5-C6-C7 172°; C5-C6-C7-C8 76°; hydrogen bond O4-H···N20 2.28 Å | 0.037
- 5: C1-Si2-C3-O4 -68°; Si2-C3-O4-H26 -89°; C1-Si2-C5-C6 -174°; Si2-C5-C6-C7 162°; C5-C6-C7-C8 63° | 0.084

**C#Cc1cccc(C(=O)Cc2ccccc2)c1**

- 1: C6-C7-C8-O9 3°; C7-C8-C10-C11 -76°; C8-C10-C11-C12 134° | 0.000
- 2: C6-C7-C8-O9 0°; C7-C8-C10-C11 -76°; C8-C10-C11-C12 -53° | 0.000
- 3: C6-C7-C8-O9 -178°; C7-C8-C10-C11 -74°; C8-C10-C11-C12 133° | 0.013
- 4: C6-C7-C8-O9 -175°; C7-C8-C10-C11 -75°; C8-C10-C11-C12 -47° | 0.013

**C1NC[C@H]2SCOC[C@@H]2N1**

- 1: S5 on C4 equatorial; C8 on C9 equatorial; C3 on C4 equatorial; N10 on C9 equatorial | 0.000
- 2: differs in other angles | 0.187
- 3: differs in other angles | 0.237

**Cc1cnoc1[C@H](CO[C@H](C#N)S[C@H](C)S(N)(=O)=O)c1nnon1**

- 1: O5-C6-C7-C8 -109°; C6-C7-C8-O9 53°; C7-C8-O9-C10 -165°; C8-O9-C10-C11 -80°; O9-C10-S13-C14 -67°; hydrogen bond N17-H···N4 2.12 Å | 0.000
- 2: O5-C6-C7-C8 41°; C6-C7-C8-O9 57°; C7-C8-O9-C10 -179°; C8-O9-C10-C11 -80°; O9-C10-S13-C14 -70°; hydrogen bond N17-H···N4 2.10 Å | 0.021
- 3: O5-C6-C7-C8 32°; C6-C7-C8-O9 166°; C7-C8-O9-C10 177°; C8-O9-C10-C11 56°; O9-C10-S13-C14 -58° | 0.049
- 4: O5-C6-C7-C8 62°; C6-C7-C8-O9 170°; C7-C8-O9-C10 -103°; C8-O9-C10-C11 48°; O9-C10-S13-C14 166° | 0.051
- 5: O5-C6-C7-C8 -119°; C6-C7-C8-O9 176°; C7-C8-O9-C10 174°; C8-O9-C10-C11 54°; O9-C10-S13-C14 -80° | 0.078